Computed isomers (isolated molecules, 298.15 K)

C9H15N (±0.02 eV):

isomer,relative enthalpy (eV)
C=C(C)C[C@@H](C#N)C(C)C,0.000
C=CCC[C@@H](C#N)C(C)C,0.120
CCC[C@@H](C#N)C1CCC1,0.351
C=CCC/C(CC=C)=N/C,1.320
C=C(C)/C(CC1CC1)=N/C,1.419
C=CC/C(=N\C)C1CCC1,1.485
C#C/C(CC(C)(C)C)=N\C,1.567
C=C(C)[C@@H](CN)CC#CC,1.633
C/N=C(\CC1CC1)C1CC1,1.829
CC#C[C@@H](CN)CC1CC1,2.002
CC#CC[C@@H](CN)C1CC1,2.009
C#CC[C@@H](CCN)C1CC1,2.167

C17H20FNO2 (±0.013 eV):

isomer,relative enthalpy (eV)
C#C[C@@H](F)[C@H](COC(=O)C1CCCCC1)c1ccccn1,0.000
C#C[C@@H](F)[C@@H](COC(=O)C1CCCCC1)c1ccccn1,0.037

C7H7Cl (±0.016 eV):

isomer,relative enthalpy (eV)
C#C[C@@H]1CCC=C1Cl,0.000
C=C(C#CC)/C=C/Cl,0.286
C#CC/C=C/C=C\Cl,0.532

C9H9BrS2 (±0.01 eV):

isomer,relative enthalpy (eV)
C=C[C@@H](S/C=C\Br)c1cccs1,0.000
C=C[C@@H](S/C=C/Br)c1cccs1,0.040

C11H11NO4S (±0.03 eV):

isomer,relative enthalpy (eV)
CS(=O)(=O)[C@@H]1C(=O)NC(=O)[C@H]1c1ccccc1,0.000
COC(=O)c1ccc2c(S(C)(=O)=O)c[nH]c2c1,0.516
CC(=O)Nc1ccc2cc(S(C)(=O)=O)oc2c1,0.990
C[S@@](=O)COC(=O)OCc1ccc(C#N)cc1,1.656
C[S@@](=O)/C=C/C(=O)Cc1ccc([N+](=O)[O-])cc1,4.748

C9H18S (±0.02 eV):

isomer,relative enthalpy (eV)
CC(C)[C@H]1CC[C@H](S)CC1,0.000
CC[C@H]1CC[C@H](SC)CC1,0.105
CC(C)(C)[C@@H]1CC[C@@H](S)C1,0.165
CS[C@@H]1CC[C@H](C(C)C)C1,0.290
CS[C@@H]1CC[C@H]1C(C)(C)C,0.953

C8H13O4P (±0.01 eV):

isomer,relative enthalpy (eV)
COC(=O)CC(=O)/C=C(\O)P(C)C,0.000
COC(=O)CC(=O)/C=C(/O)P(C)C,0.374

C2H6BrNO2S (±0.014 eV):

isomer,relative enthalpy (eV)
CS(=O)(=O)NCBr,0.000
CNS(=O)(=O)CBr,0.270